**Calculated proton affinities (gas phase, 298.15 K, machine-learned potential, ±0.5 kcal/mol)**

**N#CN1CCC(C2CC2)C1**

{"ion_formed": "[NH+]#CN1CCC(C2CC2)C1", "atom": "N", "proton_affinity_kcal_per_mol": 211.2}
{"ion_formed": "N#C[NH+]1CCC(C2CC2)C1", "atom": "N", "proton_affinity_kcal_per_mol": 197.0}

**N#CN1CCC(Cl)C1**

{"ion_formed": "[NH+]#CN1CCC(Cl)C1", "atom": "N", "proton_affinity_kcal_per_mol": 206.2}
{"ion_formed": "N#C[NH+]1CCC(Cl)C1", "atom": "N", "proton_affinity_kcal_per_mol": 190.9}

**N#CN1CCC(F)C1**

{"ion_formed": "[NH+]#CN1CCC(F)C1", "atom": "N", "proton_affinity_kcal_per_mol": 205.7}
{"ion_formed": "N#C[NH+]1CCC(F)C1", "atom": "N", "proton_affinity_kcal_per_mol": 189.6}

**N#CN1CCC(N)C1**

{"ion_formed": "[NH+]#CN1CCC(N)C1", "atom": "N", "proton_affinity_kcal_per_mol": 212.5}
{"ion_formed": "N#CN1CCC([NH3+])C1", "atom": "N", "proton_affinity_kcal_per_mol": 211.8}
{"ion_formed": "N#C[NH+]1CCC(N)C1", "atom": "N", "proton_affinity_kcal_per_mol": 202.0}

**N#CN1CCC([N+](=O)[O-])C1**

{"ion_formed": "[NH+]#CN1CCC([N+](=O)[O-])C1", "atom": "N", "proton_affinity_kcal_per_mol": 202.0}
{"ion_formed": "N#C[NH+]1CCC([N+](=O)[O-])C1", "atom": "N", "proton_affinity_kcal_per_mol": 190.2}

**N#CN1CCC(c2ccccc2)C1**

{"ion_formed": "[NH+]#CN1CCC(c2ccccc2)C1", "atom": "N", "proton_affinity_kcal_per_mol": 210.9}
{"ion_formed": "N#C[NH+]1CCC(c2ccccc2)C1", "atom": "N", "proton_affinity_kcal_per_mol": 195.4}